Relaxed molecules: calculated positions (Å); atoms in the order of the SMILES, hydrogens last

CC[C@@H]1CC[C@H]1C(N)=O:

{"atoms": ["C", "C", "C", "C", "C", "C", "C", "N", "O", "H", "H", "H", "H", "H", "H", "H", "H", "H", "H", "H", "H", "H"],
 "positions": [[-1.638, -1.41, -1.054], [-1.626, -0.769, 0.327], [-0.228, -0.425, 0.785], [-0.024, 0.389, 2.08], [1.14, 1.119, 1.379], [0.542, 0.682, 0.019], [1.517, 0.227, -1.034], [1.427, 0.853, -2.24], [2.333, -0.65, -0.822], [-2.651, -1.642, -1.38], [-1.06, -2.334, -1.056], [-1.192, -0.746, -1.797], [-2.233, 0.142, 0.321], [-2.086, -1.442, 1.054], [0.406, -1.313, 0.803], [-0.868, 1.059, 2.253], [0.194, -0.155, 2.995], [2.085, 0.605, 1.54], [1.262, 2.186, 1.55], [-0.153, 1.433, -0.364], [2.073, 0.595, -2.963], [0.781, 1.6, -2.396]]}

Double bond: C7=O9

Angles: C1–C2–C3 112°, C2–C3–C4 120°, C2–C3–C6 118°, C4–C3–C6 88°, C3–C4–C5 88°, C4–C5–C6 89°, C3–C6–C5 88°, C3–C6–C7 117°, C5–C6–C7 117°, C6–C7–N8 116°, C6–C7–O9 122°, N8–C7–O9 122°

O=C(CC(=O)C1CC1)c1ccncc1:

{"atoms": ["O", "C", "C", "C", "O", "C", "C", "C", "C", "C", "C", "N", "C", "C", "H", "H", "H", "H", "H", "H", "H", "H", "H", "H", "H"],
 "positions": [[0.705, -1.995, -1.116], [0.889, -0.828, -0.835], [0.336, 0.279, -1.713], [-0.977, 0.804, -1.146], [-1.077, 1.947, -0.749], [-2.099, -0.158, -1.102], [-3.057, -0.023, 0.066], [-3.491, 0.412, -1.284], [1.639, -0.447, 0.401], [1.681, 0.859, 0.882], [2.389, 1.109, 2.054], [3.047, 0.172, 2.738], [3.0, -1.077, 2.262], [2.311, -1.437, 1.114], [1.03, 1.11, -1.798], [0.146, -0.162, -2.69], [-1.9, -1.149, -1.478], [-2.81, 0.749, 0.778], [-3.456, -0.941, 0.468], [-4.194, -0.2, -1.824], [-3.533, 1.474, -1.471], [1.163, 1.667, 0.384], [2.431, 2.111, 2.459], [3.54, -1.821, 2.831], [2.289, -2.459, 0.767]]}

Double bonds: O1=C2, C4=O5
Aromatic bonds: C9:C10, C9:C14, C10:C11, C11:N12, N12:C13, C13:C14

Angles: O1–C2–C3 121°, O1–C2–C9 121°, C3–C2–C9 118°, C2–C3–C4 110°, C3–C4–O5 121°, C3–C4–C6 116°, O5–C4–C6 123°, C4–C6–C7 116°, C4–C6–C8 117°, C7–C6–C8 59°, C6–C7–C8 61°, C6–C8–C7 61°, C2–C9–C10 123°, C2–C9–C14 119°, C10–C9–C14 118°, C9–C10–C11 118°, C10–C11–N12 124°, C11–N12–C13 117°, N12–C13–C14 124°, C9–C14–C13 119°